# Geometry and vibrations, computed (gas phase, Å, at the energy minimum)

## CC(C)[C@H]1C[C@H](S)C(=O)O1, C7H12O2S

22
CC(C)[C@H]1C[C@H](S)C(=O)O1 C7H12O2S
H -2.0206 0.8437 -1.4165
H -1.8173 -0.2642 2.1943
C 1.9504 -0.6663 -1.1864
C -1.0072 0.8314 0.5180
H -0.4939 0.8215 2.6252
H 3.1393 -2.6850 -0.8521
C 0.0185 -0.2126 0.1265
C -2.2448 0.6912 -0.3613
H -2.9977 1.4217 -0.0701
H 2.6673 -0.2283 -1.8731
H -0.5518 1.8111 0.3431
H -2.0967 1.4750 2.2682
C -1.3708 0.7111 1.9920
C 0.5375 -0.1183 -1.3075
S 1.9273 -2.4753 -1.3804
O 3.4120 -0.3196 0.7316
H -0.0840 -0.6631 -2.0145
O 1.1976 -0.0526 0.9477
H -2.6842 -0.3015 -0.2467
H 0.5779 0.9285 -1.6135
C 2.3172 -0.3352 0.2490
H -0.3760 -1.2132 0.3267

Vibrational wavenumbers, cm⁻¹: 64, 79, 122, 149, 202, 224, 243, 260, 272, 334, 373, 394, 470, 524, 626, 673, 693, 787, 842, 892, 906, 933, 942, 974, 980, 1028, 1060, 1088, 1149, 1176, 1206, 1214, 1235, 1259, 1275, 1315, 1338, 1359, 1378, 1408, 1420, 1428, 1493, 1496, 1501, 1513, 1522, 1840, 2700, 3023, 3033, 3035, 3041, 3056, 3105, 3110, 3120, 3125, 3132, 3138
Zero-point energy: 114.8 kcal/mol
Entropy at 298.15 K (vibrations below 60 cm^-1 counted as 60): 426.9 J/(mol K)
Rotational constants (GHz): 1.912, 0.742, 0.605

## CC(C)[C@H]1C[C@@H](S)C(=O)O1, C7H12O2S

22
CC(C)[C@H]1C[C@@H](S)C(=O)O1 C7H12O2S
H -2.5417 -1.1388 -0.1374
H -1.3811 2.4044 0.4912
O 0.7537 1.0677 0.7879
H -0.6798 0.9350 -1.3986
C 0.8395 -1.0545 -0.2244
C -0.1072 -0.0267 0.3906
H -2.5295 1.1722 1.0224
C -2.0097 1.5834 0.1548
C 2.0347 0.6588 0.8997
H -2.7611 1.9792 -0.5274
C -1.1868 0.5014 -0.5316
H -2.8722 -0.2735 -1.6344
C -2.0754 -0.6480 -0.9939
H 1.0113 -0.8128 -1.2750
S 3.6261 -1.2649 -0.3059
H 2.0697 -1.3582 1.5234
H -1.5195 -1.3982 -1.5548
H -0.5656 -0.4207 1.3039
H 4.3949 -0.3957 0.3635
O 2.9267 1.3842 1.2269
C 2.1138 -0.8244 0.5717
H 0.4592 -2.0697 -0.1527

Vibrational wavenumbers, cm⁻¹: 58, 78, 106, 172, 185, 225, 241, 242, 291, 333, 370, 406, 453, 493, 572, 652, 716, 791, 844, 892, 915, 937, 967, 972, 980, 1038, 1072, 1099, 1162, 1165, 1199, 1211, 1227, 1238, 1311, 1320, 1338, 1358, 1374, 1408, 1421, 1428, 1496, 1498, 1502, 1514, 1522, 1844, 2692, 3016, 3032, 3033, 3040, 3049, 3059, 3105, 3110, 3122, 3137, 3137
Zero-point energy: 114.6 kcal/mol
Entropy at 298.15 K (vibrations below 60 cm^-1 counted as 60): 429.2 J/(mol K)
Rotational constants (GHz): 2.186, 0.676, 0.542

## CS[C@H](C=O)/C=C\c1ccc(C#N)cc1, C12H11NOS

26
CS[C@H](C=O)/C=C\c1ccc(C#N)cc1 C12H11NOS
C 0.4694 4.5229 1.9849
O -2.0099 -3.5355 -0.6660
C -0.4564 3.5357 -0.0589
S 0.9164 -2.5677 0.8264
H -0.9021 4.4892 -0.3010
C -0.0609 1.2011 -0.5824
H 1.1985 0.1500 0.8091
H -0.3190 0.3399 -2.5534
H -1.1987 2.5513 -1.8046
C -1.6280 -2.8896 0.2801
C -0.6200 2.4456 -0.8970
H -0.8339 -1.0152 0.9313
H -0.6651 -1.9134 -1.9904
C 0.7076 1.0860 0.5812
H 1.6002 -3.1336 -1.4179
C -0.2807 0.0761 -1.5027
N 0.6053 5.4288 2.6939
C 1.2956 -3.6870 -0.5339
H 0.4433 -4.3236 -0.7624
C -0.4906 -1.2097 -1.1873
C 0.2954 3.3996 1.1105
C 0.8850 2.1743 1.4233
C -0.6093 -1.7775 0.1842
H 2.1229 -4.3031 -0.1906
H -1.9500 -3.1273 1.3068
H 1.4852 2.0829 2.3168

Vibrational wavenumbers, cm⁻¹: 32, 49, 62, 84, 98, 125, 130, 173, 190, 200, 235, 266, 317, 338, 399, 409, 412, 512, 545, 564, 593, 648, 669, 704, 733, 736, 773, 793, 831, 860, 878, 938, 968, 983, 988, 1005, 1008, 1029, 1040, 1107, 1132, 1197, 1200, 1214, 1227, 1254, 1302, 1320, 1344, 1361, 1407, 1431, 1451, 1474, 1494, 1546, 1600, 1657, 1689, 1763, 2279, 2965, 3049, 3079, 3144, 3152, 3155, 3186, 3189, 3190, 3209, 3211
Zero-point energy: 124.8 kcal/mol
Entropy at 298.15 K (vibrations below 60 cm^-1 counted as 60): 514.8 J/(mol K)
Rotational constants (GHz): 1.239, 0.237, 0.220

## CC(=O)O[C@H]1C[C@H](N(C)C)C(=O)O1, C8H13NO4

26
CC(=O)O[C@H]1C[C@H](N(C)C)C(=O)O1 C8H13NO4
H 0.7235 4.1138 -0.9781
C -0.2561 -2.8832 1.1905
C 0.4307 -0.7661 0.2087
H 1.8880 -1.7292 2.3569
H 2.3246 -3.2051 1.4719
H -1.2844 -1.4313 -0.9251
H -2.2325 0.8083 -1.0299
C -0.5425 -0.6361 -0.9561
H 2.8184 -1.6307 0.8469
H -0.5086 -2.5107 2.1901
C -1.0012 2.9378 -1.3346
H 0.0684 -3.9181 1.2785
H -1.1544 -2.8709 0.5762
O -1.2610 0.8040 0.7490
H -0.5154 4.8936 -1.9882
C -1.2194 0.6883 -0.6651
O -2.1683 3.1220 -1.1361
H 0.5321 3.6092 -2.6510
C -0.0037 3.9629 -1.7735
H 1.3442 -0.2156 -0.0270
O -0.0772 0.0218 2.4843
C -0.2770 0.0367 1.3074
N 0.8075 -2.1180 0.5551
O -0.3983 1.7218 -1.1851
H -0.0585 -0.6400 -1.9272
C 2.0211 -2.1653 1.3613

Vibrational wavenumbers, cm⁻¹: 42, 49, 54, 88, 96, 134, 184, 204, 232, 235, 244, 335, 380, 388, 419, 473, 498, 546, 602, 603, 665, 712, 771, 814, 879, 916, 944, 980, 1026, 1041, 1070, 1073, 1076, 1113, 1122, 1132, 1154, 1195, 1212, 1231, 1260, 1308, 1320, 1336, 1376, 1400, 1408, 1420, 1445, 1475, 1480, 1487, 1487, 1494, 1506, 1518, 1532, 1826, 1854, 2996, 3004, 3058, 3068, 3085, 3088, 3096, 3121, 3128, 3144, 3158, 3164, 3185
Zero-point energy: 134.6 kcal/mol
Entropy at 298.15 K (vibrations below 60 cm^-1 counted as 60): 484.7 J/(mol K)
Rotational constants (GHz): 1.856, 0.420, 0.412

## CC(=O)O[C@H]1C[C@@H](N(C)C)C(=O)O1, C8H13NO4

26
CC(=O)O[C@H]1C[C@@H](N(C)C)C(=O)O1 C8H13NO4
H -3.5237 1.1829 -0.2705
H -0.0753 0.6859 1.9495
C 0.5816 1.2455 1.2685
H 1.6471 -0.9417 -2.0033
O -0.5480 -1.7645 -0.1600
C -2.5733 -0.1427 -1.6190
H -3.0378 1.9302 -1.7859
C 0.4746 -1.6015 0.7275
N 1.7957 0.5156 0.9334
O -2.9034 -1.1847 -2.1092
C 2.5651 0.2284 2.1381
H 1.0656 0.6502 -1.5182
H 2.8375 1.1731 2.6058
O 0.4635 -2.1222 1.8024
H 0.8605 2.1773 1.7563
C -3.4616 1.0301 -1.3464
H 2.4791 -1.2453 0.1215
H -4.4483 0.8365 -1.7506
O -1.2941 0.1311 -1.2249
H -0.6299 -1.5555 -2.1717
H 2.0135 -0.3798 2.8627
H 0.0214 1.4841 0.3673
C -0.3822 -0.9492 -1.3078
H 3.4798 -0.2971 1.8676
C 1.5493 -0.6790 0.1411
C 1.0432 -0.4076 -1.2745

Vibrational wavenumbers, cm⁻¹: 45, 51, 58, 89, 93, 124, 179, 196, 249, 260, 266, 315, 380, 400, 408, 457, 502, 531, 602, 649, 656, 725, 774, 785, 885, 898, 937, 998, 1029, 1039, 1072, 1072, 1077, 1118, 1122, 1128, 1171, 1195, 1208, 1252, 1256, 1276, 1319, 1340, 1381, 1398, 1408, 1426, 1448, 1476, 1480, 1487, 1491, 1492, 1506, 1516, 1530, 1827, 1846, 2965, 3003, 3066, 3085, 3086, 3091, 3098, 3121, 3140, 3141, 3150, 3158, 3184
Zero-point energy: 134.6 kcal/mol
Entropy at 298.15 K (vibrations below 60 cm^-1 counted as 60): 484.1 J/(mol K)
Rotational constants (GHz): 1.528, 0.501, 0.457

## COC(=O)c1c[nH]c(S(=O)(=O)N[C@H]2C[C@H]2F)c1C, C10H13FN2O4S

31
COC(=O)c1c[nH]c(S(=O)(=O)N[C@H]2C[C@H]2F)c1C C10H13FN2O4S
H 0.9530 4.2562 1.6933
C 0.0026 2.3094 2.2761
C 1.0625 -1.9898 -1.8549
O 0.2492 -1.6340 -2.8636
H 0.9393 1.4090 0.4663
F -0.3644 3.6292 0.2786
O -2.9478 -0.0154 1.9398
C -0.5770 -0.6913 1.1660
H -1.2981 0.4683 -1.7669
H 2.1877 -2.3397 0.7513
H 2.1529 1.9746 1.7187
C 0.4722 3.3625 1.3290
H 1.6782 -1.6275 -4.3705
N 0.5715 -1.2762 1.6437
H -2.5195 0.0889 -0.5338
H 0.7941 -1.3163 2.6238
H -1.7827 2.1414 1.2196
H -0.0403 -1.6825 -4.8556
H 0.2357 2.4327 3.3225
C -1.6897 -0.3098 -1.1122
C 1.1546 2.0425 1.3149
C -0.6220 -0.8296 -0.2063
N -1.3039 1.7769 2.0322
O 2.0908 -2.6032 -2.0162
C 0.7010 -2.0517 -4.1566
C 1.2647 -1.8053 0.6166
S -1.5815 0.1879 2.2781
H 0.7670 -3.1355 -4.2011
C 0.5644 -1.5462 -0.5493
H -2.0664 -1.1047 -1.7515
O -1.0483 -0.1207 3.5678

Vibrational wavenumbers, cm⁻¹: 25, 36, 48, 61, 89, 100, 116, 141, 149, 166, 185, 207, 214, 266, 284, 286, 304, 329, 386, 387, 424, 449, 484, 511, 546, 570, 582, 604, 648, 665, 682, 700, 763, 781, 817, 828, 855, 908, 933, 944, 1008, 1018, 1045, 1067, 1075, 1081, 1104, 1134, 1170, 1174, 1182, 1186, 1192, 1222, 1225, 1264, 1271, 1336, 1380, 1389, 1407, 1412, 1429, 1449, 1478, 1488, 1493, 1494, 1496, 1503, 1509, 1543, 1602, 1771, 3052, 3066, 3122, 3147, 3148, 3149, 3179, 3195, 3211, 3248, 3279, 3568, 3647
Zero-point energy: 148.8 kcal/mol
Entropy at 298.15 K (vibrations below 60 cm^-1 counted as 60): 572.8 J/(mol K)
Rotational constants (GHz): 0.598, 0.248, 0.223